Conformers (calculated, isolated molecules, atoms numbered as in the SMILES, hydrogens last, ±0.4 kJ/mol):

**C[C@H]1CCSC1**

conformer	shape	ΔE (kJ/mol)
1	differs in other angles	0.00
2	differs in other angles	1.18

16
C[C@H]1CCSC1 conformer 1, 0.00 kJ/mol
C 0.034 -1.048 1.585
C 0.100 -0.555 0.149
C -0.978 0.467 -0.190
C -0.671 0.986 -1.587
S 1.149 1.113 -1.684
C 1.422 0.137 -0.169
H -0.916 -1.541 1.786
H 0.833 -1.757 1.798
H 0.133 -0.211 2.279
H -0.010 -1.403 -0.533
H -1.979 0.035 -0.138
H -0.928 1.288 0.529
H -1.021 0.294 -2.351
H -1.104 1.965 -1.776
H 1.709 0.802 0.646
H 2.229 -0.572 -0.342

16
C[C@H]1CCSC1 conformer 2, 1.18 kJ/mol
C 0.466 -1.559 -0.274
C -0.591 -0.534 0.117
C -0.056 0.490 1.117
C 0.917 1.385 0.358
S 0.189 1.621 -1.297
C -1.046 0.293 -1.084
H 0.839 -2.087 0.604
H 1.310 -1.081 -0.771
H 0.052 -2.296 -0.961
H -1.453 -1.054 0.542
H -0.883 1.094 1.493
H 0.430 0.011 1.968
H 1.044 2.355 0.833
H 1.895 0.916 0.258
H -1.091 -0.296 -1.998
H -2.022 0.741 -0.905

**C#CCC(=O)/N=C/CCl**

conformer	shape	ΔE (kJ/mol)
1	C2-C3-C4-O5 -132°; C3-C4-N6-C7 -120°; N6-C7-C8-Cl9 -127°	0.00
2	C2-C3-C4-O5 10°; C3-C4-N6-C7 135°; N6-C7-C8-Cl9 123°	2.64
3	C2-C3-C4-O5 -105°; C3-C4-N6-C7 133°; N6-C7-C8-Cl9 124°	5.96

15
C#CCC(=O)/N=C/CCl conformer 1, 0.00 kJ/mol
C -0.747 1.603 -2.100
C -0.216 0.523 -2.053
C 0.441 -0.777 -1.962
C 0.973 -1.057 -0.566
O 2.086 -1.466 -0.356
N 0.009 -0.896 0.449
C 0.242 -0.040 1.355
C -0.704 0.129 2.495
Cl -1.166 1.846 2.629
H -1.223 2.551 -2.149
H 1.278 -0.845 -2.652
H -0.273 -1.565 -2.205
H 1.128 0.598 1.346
H -1.600 -0.460 2.338
H -0.227 -0.144 3.433

15
C#CCC(=O)/N=C/CCl conformer 2, 2.64 kJ/mol
C -2.591 0.284 3.077
C -2.114 -0.008 2.012
C -1.547 -0.358 0.719
C -0.032 -0.360 0.697
O 0.677 -0.265 1.663
N 0.469 -0.574 -0.617
C 1.415 0.192 -0.979
C 2.064 0.015 -2.308
Cl 1.946 1.540 -3.226
H -3.003 0.541 4.021
H -1.897 0.322 -0.060
H -1.868 -1.354 0.409
H 1.788 0.996 -0.342
H 1.571 -0.768 -2.873
H 3.123 -0.205 -2.193

15
C#CCC(=O)/N=C/CCl conformer 3, 5.96 kJ/mol
C 2.723 2.163 -0.617
C 1.732 1.644 -1.060
C 0.544 0.990 -1.600
C 0.364 -0.390 -0.995
O 0.612 -1.410 -1.585
N -0.070 -0.358 0.354
C -1.033 -1.133 0.646
C -1.529 -1.226 2.048
Cl -3.277 -0.867 2.073
H 3.596 2.623 -0.224
H 0.631 0.871 -2.677
H -0.337 1.593 -1.375
H -1.529 -1.753 -0.102
H -1.408 -2.236 2.432
H -1.020 -0.511 2.684

**C#CCC(=O)/N=C\CCl**

conformer	shape	ΔE (kJ/mol)
1	C2-C3-C4-O5 119°; C3-C4-N6-C7 106°; N6-C7-C8-Cl9 -137°	0.00
2	C2-C3-C4-O5 -126°; C3-C4-N6-C7 -106°; N6-C7-C8-Cl9 -136°	2.79
3	C2-C3-C4-O5 -9°; C3-C4-N6-C7 -126°; N6-C7-C8-Cl9 136°	7.23

15
C#CCC(=O)/N=C\CCl conformer 1, 0.00 kJ/mol
C 2.024 0.981 -0.826
C 1.776 0.265 0.110
C 1.400 -0.614 1.215
C -0.062 -1.019 1.097
O -0.422 -2.164 0.977
N -0.955 0.051 1.241
C -1.574 0.539 0.249
C -1.450 0.088 -1.176
Cl -1.376 1.512 -2.243
H 2.252 1.615 -1.647
H 1.543 -0.096 2.164
H 1.996 -1.523 1.212
H -2.272 1.352 0.434
H -0.554 -0.502 -1.341
H -2.327 -0.486 -1.466

15
C#CCC(=O)/N=C\CCl conformer 2, 2.79 kJ/mol
C 1.414 -0.094 2.043
C 1.633 -0.046 0.860
C 1.865 -0.006 -0.581
C 0.559 -0.046 -1.362
O 0.335 -0.859 -2.224
N -0.299 1.022 -1.072
C -1.344 0.884 -0.369
C -1.802 -0.383 0.291
Cl -3.553 -0.576 0.035
H 1.249 -0.133 3.092
H 2.464 -0.854 -0.903
H 2.389 0.914 -0.843
H -1.972 1.757 -0.213
H -1.303 -1.256 -0.116
H -1.635 -0.326 1.364

15
C#CCC(=O)/N=C\CCl conformer 3, 7.23 kJ/mol
C 0.776 2.754 -2.260
C 0.725 2.196 -1.195
C 0.675 1.521 0.093
C -0.495 0.566 0.234
O -1.407 0.468 -0.547
N -0.450 -0.134 1.458
C -0.502 -1.403 1.468
C -0.553 -2.310 0.274
Cl 0.566 -3.673 0.536
H 0.812 3.247 -3.199
H 0.596 2.243 0.908
H 1.594 0.961 0.277
H -0.510 -1.899 2.434
H -1.551 -2.726 0.168
H -0.276 -1.811 -0.648

**O=C(N[C@H]1CC[C@H](O)S1)[C@]12CCC[C@@H](C(F)F)[C@@H]1CCNC2**

conformer	shape	ΔE (kJ/mol)
1	O1-C2-N3-C4 1°; C2-N3-C4-C5 81°; C6-C7-O8-H30 -160°; O1-C2-C10-C11 37°; C13-C14-C15-F16 72°; hydrogen bond N3-H···N21 1.92 Å	0.00
2	O1-C2-N3-C4 -7°; C2-N3-C4-C5 134°; C6-C7-O8-H30 -156°; O1-C2-C10-C11 27°; C13-C14-C15-F16 60°; hydrogen bond N3-H···N21 1.91 Å	2.38
3	O1-C2-N3-C4 -11°; C2-N3-C4-C5 139°; C6-C7-O8-H30 177°; O1-C2-C10-C11 121°; C13-C14-C15-F16 65°; C2 on C10 axial; C22 on C10 equatorial; C15 on C14 equatorial; C19 on C18 equatorial; C2 on C10 axial; C11 on C10 equatorial; C14 on C18 equatorial	5.02
4	O1-C2-N3-C4 10°; C2-N3-C4-C5 -54°; C6-C7-O8-H30 -162°; O1-C2-C10-C11 34°; C13-C14-C15-F16 -167°; hydrogen bond N3-H···N21 1.89 Å	7.72
5	O1-C2-N3-C4 3°; C2-N3-C4-C5 77°; C6-C7-O8-H30 -77°; O1-C2-C10-C11 115°; C13-C14-C15-F16 -61°	12.90

**O=C(N[C@H]1CC[C@H](O)S1)[C@@]12CCC[C@H](C(F)F)[C@H]1CCNC2**

conformer	shape	ΔE (kJ/mol)
1	O1-C2-N3-C4 -8°; C2-N3-C4-C5 165°; C6-C7-O8-H30 -70°; O1-C2-C10-C11 -46°; C13-C14-C15-F16 -65°; C2 on C10 axial; C22 on C10 equatorial; C15 on C14 equatorial; C19 on C18 equatorial; C2 on C10 axial; C11 on C10 equatorial; C14 on C18 equatorial; hydrogen bond N3-H···N21 1.91 Å	0.00
2	O1-C2-N3-C4 5°; C2-N3-C4-C5 -61°; C6-C7-O8-H30 -61°; O1-C2-C10-C11 -30°; C13-C14-C15-F16 166°; C2 on C10 axial; C22 on C10 equatorial; C15 on C14 equatorial; C19 on C18 equatorial; C2 on C10 axial; C11 on C10 equatorial; C14 on C18 equatorial; hydrogen bond N3-H···N21 1.89 Å	10.75
3	O1-C2-N3-C4 9°; C2-N3-C4-C5 -63°; C6-C7-O8-H30 167°; O1-C2-C10-C11 -22°; C13-C14-C15-F16 -64°; C2 on C10 axial; C22 on C10 equatorial; C15 on C14 equatorial; C19 on C18 equatorial; C2 on C10 axial; C11 on C10 equatorial; C14 on C18 equatorial; hydrogen bond N3-H···N21 1.89 Å	15.02
4	O1-C2-N3-C4 8°; C2-N3-C4-C5 -63°; C6-C7-O8-H30 167°; O1-C2-C10-C11 -113°; C13-C14-C15-F16 163°; C2 on C10 axial; C22 on C10 equatorial; C15 on C14 equatorial; C19 on C18 equatorial; C2 on C10 axial; C11 on C10 equatorial; C14 on C18 equatorial	26.03

**O=C(N[C@H]1CC[C@H](O)S1)[C@@]12CCC[C@H](C(F)F)[C@@H]1CCNC2**

conformer	shape	ΔE (kJ/mol)
1	O1-C2-N3-C4 -3°; C2-N3-C4-C5 80°; C6-C7-O8-H30 -164°; O1-C2-C10-C11 -166°; C13-C14-C15-F16 65°	0.00
2	O1-C2-N3-C4 -4°; C2-N3-C4-C5 81°; C6-C7-O8-H30 -162°; O1-C2-C10-C11 -163°; C13-C14-C15-F16 -173°	3.54
3	O1-C2-N3-C4 0°; C2-N3-C4-C5 82°; C6-C7-O8-H30 -163°; O1-C2-C10-C11 -130°; C13-C14-C15-F16 60°	10.46
4	O1-C2-N3-C4 -2°; C2-N3-C4-C5 87°; C6-C7-O8-H30 -65°; O1-C2-C10-C11 26°; C13-C14-C15-F16 -178°	14.95